Bond dissociation enthalpy by substituent (calculated, isolated molecules, 298.15 K, from a machine-learned potential, ±2 kJ/mol)

substituent      molecule                  product                         bond dissociation enthalpy (kJ/mol)
methoxy          COCC(O)(OC)OC             COC[C](OC)OC + [OH]             429.9
4-cyanophenyl    COC(O)(Cc1ccc(C#N)cc1)OC  CO[C](Cc1ccc(C#N)cc1)OC + [OH]  431.2
H                COC(C)(O)OC               CO[C](C)OC + [OH]               432.0
methylsulfonyl   COC(O)(CS(C)(=O)=O)OC     CO[C](CS(C)(=O)=O)OC + [OH]     433.1
fluoromethyl     COC(O)(CCF)OC             CO[C](CCF)OC + [OH]             433.2
vinyl            C=CCC(O)(OC)OC            C=CC[C](OC)OC + [OH]            433.6
2-thienyl        COC(O)(Cc1cccs1)OC        CO[C](Cc1cccs1)OC + [OH]        435.3
methoxycarbonyl  COC(=O)CC(O)(OC)OC        CO[C](CC(=O)OC)OC + [OH]        440.6